# Weakest bonds (calculated, isolated molecules, 298.15 K, ±0.02 eV)

| molecule | weakest bond | bond dissociation enthalpy (eV) |
| --- | --- | --- |
| CCC1CCN([N+](=O)[O-])C(=O)C1 | N-N | 1.949 |
| NC1CCCC(N[N+](=O)[O-])C1 | N-N | 2.253 |
| O=C(CC(O)CCl)OO | O-O | 2.044 |